Computed positions (Å) and forces (eV/Å, ±0.009), one bond to hydrogen stretched or pressed. Atoms in the order of the SMILES, hydrogens last

molecule,bond,relaxed length (Å),length (Å),"force on H, away from its neighbour (eV/Å)",energy above the relaxed shape (eV)
O=C(O)C/C=C/OCc1ccco1,C5–H17,1.09,0.95,6.75,0.38
C=C(C)C#CCCCO,C3–H14,1.09,1.31,-3.93,0.53
CC(C)C[C@@H](N=O)c1ccc(Cl)cc1,C1–H15,1.09,1.21,-2.65,0.16

O=C(O)C/C=C/OCc1ccco1

atom x y z Fx Fy Fz
O1 1.96 0.45 -1.71 -0.01 -0.01 0.02
C2 2.34 -0.67 -1.53 0.00 0.00 -0.01
O3 3.14 -1.32 -2.40 0.01 0.01 -0.03
C4 2.05 -1.52 -0.32 -0.03 -0.07 -0.01
C5 0.93 -0.98 0.51 -0.38 -6.29 -1.63
C6 -0.10 -1.75 0.85 0.03 -0.11 -0.06
O7 -1.19 -1.42 1.59 0.01 -0.01 -0.02
C8 -1.28 -0.07 2.02 -0.01 0.03 0.00
C9 -1.54 0.89 0.91 0.06 -0.01 0.02
C10 -2.52 0.98 -0.02 -0.04 -0.01 -0.01
C11 -2.18 2.09 -0.86 0.01 0.00 0.00
C12 -1.02 2.59 -0.36 0.02 0.00 0.03
O13 -0.61 1.87 0.72 0.00 -0.02 -0.03
H14 3.31 -0.70 -3.13 -0.01 -0.01 0.02
H15 1.85 -2.54 -0.65 0.02 -0.01 -0.01
H16 2.99 -1.56 0.25 0.01 0.00 0.00
H17 0.98 -0.06 0.75 0.32 6.52 1.71
H18 -0.16 -2.78 0.54 -0.02 -0.01 0.01
H19 -2.11 -0.07 2.73 0.01 0.00 0.00
H20 -0.37 0.23 2.55 0.01 0.00 -0.01
H21 -3.37 0.33 -0.11 0.01 0.01 0.00
H22 -2.72 2.47 -1.71 -0.01 0.00 -0.01
H23 -0.38 3.40 -0.65 -0.01 -0.01 0.00

C=C(C)C#CCCCO

atom x y z Fx Fy Fz
C1 -2.64 -1.18 0.16 -0.03 -0.03 0.03
C2 -1.59 -1.28 0.99 0.19 -0.16 0.05
C3 -1.63 -2.07 2.27 2.37 -2.32 -0.10
C4 -0.36 -0.62 0.69 0.00 0.03 0.00
C5 0.71 -0.08 0.46 -0.02 -0.01 0.00
C6 1.97 0.58 0.14 0.01 0.04 0.00
C7 2.08 1.02 -1.32 -0.04 -0.01 0.01
C8 1.03 2.03 -1.75 -0.01 0.00 0.02
O9 -0.25 1.45 -1.95 0.01 -0.01 0.04
H10 -3.57 -1.68 0.40 0.00 -0.01 -0.01
H11 -2.59 -0.61 -0.75 0.00 0.02 0.00
H12 -1.44 -1.42 3.12 0.17 -0.15 -0.01
H13 -2.60 -2.54 2.40 0.10 -0.15 0.00
H14 -0.71 -3.00 2.26 -2.78 2.78 0.04
H15 2.08 1.46 0.79 -0.01 -0.03 -0.02
H16 2.79 -0.09 0.39 0.01 -0.01 0.01
H17 2.02 0.15 -1.97 0.00 0.00 -0.01
H18 3.07 1.47 -1.46 0.02 0.01 0.00
H19 0.97 2.84 -1.01 0.00 -0.01 -0.01
H20 1.31 2.47 -2.70 0.00 0.00 0.00
H21 -0.48 0.96 -1.16 0.00 0.02 -0.04

CC(C)C[C@@H](N=O)c1ccc(Cl)cc1

atom x y z Fx Fy Fz
C1 1.16 -2.62 1.24 0.21 -0.35 -2.30
C2 -0.12 -1.87 1.56 -0.01 -0.02 -0.12
C3 -0.30 -1.74 3.07 0.04 -0.02 0.00
C4 -0.14 -0.47 0.93 0.03 0.01 0.00
C5 -0.09 -0.46 -0.60 0.02 0.02 -0.02
N6 -1.34 -1.15 -1.08 -0.01 -0.03 -0.01
O7 -1.12 -2.14 -1.72 0.00 0.03 0.01
C8 -0.10 0.93 -1.17 0.01 -0.01 0.00
C9 -1.17 1.80 -0.94 0.00 -0.02 0.01
C10 -1.16 3.08 -1.47 -0.01 0.03 -0.01
C11 -0.08 3.50 -2.23 0.01 0.00 0.00
Cl12 -0.06 5.10 -2.88 0.00 0.00 -0.01
C13 0.99 2.65 -2.48 -0.01 0.04 -0.01
C14 0.97 1.37 -1.95 0.00 -0.04 0.01
H15 1.29 -2.83 0.06 -0.26 0.42 2.60
H16 2.03 -2.06 1.58 0.01 -0.01 -0.10
H17 1.17 -3.59 1.74 0.01 -0.05 -0.08
H18 -0.97 -2.44 1.17 0.00 0.00 0.01
H19 0.53 -1.17 3.50 0.00 0.00 0.00
H20 -1.23 -1.23 3.32 0.00 0.01 -0.01
H21 -0.31 -2.72 3.54 0.00 0.00 0.01
H22 0.71 0.11 1.29 -0.02 -0.01 0.00
H23 -1.04 0.06 1.25 -0.01 0.01 0.01
H24 0.76 -1.02 -0.98 -0.01 0.01 0.00
H25 -2.02 1.47 -0.36 0.00 0.00 0.00
H26 -1.99 3.75 -1.30 0.00 0.00 0.00
H27 1.82 2.99 -3.07 0.01 0.00 0.00
H28 1.80 0.70 -2.15 -0.01 0.01 0.01